Calculated electron affinities of radicals (gas phase, 298.15 K, machine-learned potential, ±0.5 kcal/mol)

radical,anion,electron affinity (kcal/mol)
COC(=O)[CH]C(C)CO,COC(=O)[CH-]C(C)CO,46.8
COC(=O)CC(C)C[O],COC(=O)CC(C)C[O-],48.1
C=COCCC[O],C=COCCC[O-],46.9